# Geometry (computed, gas phase, Å, at the energy minimum)

38
C14H15F3N3O2P
C 1.068 1.463 2.215
H 2.207 0.004 -1.341
P 1.568 2.214 -0.532
F 1.459 3.688 2.987
H 1.614 -1.329 -2.223
N 1.415 -0.554 -1.611
C -0.558 -0.697 1.514
H 1.263 4.531 -0.836
C -0.928 -2.179 -3.144
C -2.179 -3.498 -0.052
N -2.408 -4.076 -1.167
H -0.640 -2.777 -4.003
H -1.986 -2.322 -2.937
H -1.225 -0.675 3.551
C -0.004 2.224 -1.498
C 0.281 0.804 3.193
C -0.356 -1.934 -0.895
C 2.020 2.488 2.774
H 2.245 4.300 0.605
F 3.089 2.676 1.992
H -3.408 -5.483 -1.863
N -1.339 -1.777 1.278
H -0.201 1.263 -1.960
F 2.490 2.084 3.961
H 0.349 1.126 4.221
O -0.142 -2.648 -2.045
H -0.847 2.514 -0.871
C 0.467 -0.837 -0.661
H 0.118 2.963 -2.289
C 0.989 1.132 0.870
C -0.573 -0.194 2.838
H -0.719 -1.126 -3.340
H -2.678 -3.816 0.859
O -3.328 -5.112 -0.982
C 0.292 -0.093 0.547
C -1.271 -2.355 0.087
H 0.482 4.069 0.683
C 1.374 3.938 0.072
SMILES: COc1c(/C=N/O)nc2ccc(C(F)(F)F)c(P(C)C)c2c1N

19
C6H6N2O4S
O 0.505 -0.061 1.442
H -3.945 -1.669 -0.423
C -0.497 0.239 2.423
H 2.697 0.776 0.568
H -1.224 0.937 2.009
C 2.438 0.776 -0.480
H 2.214 0.902 -2.768
H 0.035 0.704 3.246
H -0.999 -0.665 2.746
S -0.861 -0.309 -2.153
C 0.151 -0.116 0.155
O -3.216 -1.172 -0.815
C -1.023 -0.512 -0.455
C -2.220 -1.162 0.095
C 1.107 0.301 -0.831
O 3.113 1.246 -2.601
N 3.366 1.214 -1.260
O -2.322 -1.664 1.184
N 0.680 0.234 -2.082
SMILES: COc1c(/C=N\O)nsc1C(=O)O